## Calculated electron affinities of radicals (gas phase, 298.15 K, from a machine-learned potential, ±3 kJ/mol)

radical: anion; electron affinity (kJ/mol)
CC(C)(C)C1(COC2CCC([N]O)C2)CCCCOO1: CC(C)(C)C1(COC2CCC([N-]O)C2)CCCCOO1; 50.9
CC(C)(C)C1(COC2CCC(N[O])C2)CCCCOO1: CC(C)(C)C1(COC2CCC(N[O-])C2)CCCCOO1; 72.7
CC(C)(C)C12CC(OC(F)(F)F)CC1(Cl)CC[N]2: CC(C)(C)C12CC(OC(F)(F)F)CC1(Cl)CC[N-]2; 155.8
CC(C)(C)C1(SC(Br)c2ccccc2[O])C([N+](=O)[O-])N1C(N)=O: CC(C)(C)C1(SC(Br)c2ccccc2[O-])C([N+](=O)[O-])N1C(N)=O; 295.5
CC(C)(C)C1(SC(Br)c2ccccc2O)C([N+](=O)[O-])N1C([NH])=O: CC(C)(C)C1(SC(Br)c2ccccc2O)C([N+](=O)[O-])N1C([NH-])=O; 360.2